Conformers, calculated (gas phase, atoms numbered as in the SMILES, hydrogens last, ±0.4 kJ/mol):

**NC[C@]1(CCO)[C@H](N)CCS[C@@H]1N**

| conformer | shape | ΔE (kJ/mol) |
| --- | --- | --- |
| 1 | H14-N1-C2-C3 78°; N1-C2-C3-C4 -60°; C2-C3-C4-C5 171°; C3-C4-C5-O6 -84°; C4-C5-O6-H22 22°; C2 on C3 axial; C4 on C3 equatorial; N8 on C7 equatorial; N13 on C12 equatorial; hydrogen bond O6-H···N13 1.90 Å; hydrogen bond N13-H···N1 2.11 Å | 0.0 |
| 2 | H14-N1-C2-C3 -62°; N1-C2-C3-C4 -59°; C2-C3-C4-C5 -51°; C3-C4-C5-O6 81°; C4-C5-O6-H22 -180°; C2 on C3 equatorial; C4 on C3 axial; N8 on C7 axial; N13 on C12 axial; hydrogen bond N1-H···O6 2.29 Å; hydrogen bond N13-H···N8 2.20 Å | 10.0 |
| 3 | H14-N1-C2-C3 -74°; N1-C2-C3-C4 56°; C2-C3-C4-C5 175°; C3-C4-C5-O6 74°; C4-C5-O6-H22 175°; C2 on C3 axial; C4 on C3 equatorial; N8 on C7 equatorial; N13 on C12 equatorial; hydrogen bond N1-H···N8 2.22 Å | 14.0 |
| 4 | H14-N1-C2-C3 169°; N1-C2-C3-C4 62°; C2-C3-C4-C5 -82°; C3-C4-C5-O6 -74°; C4-C5-O6-H22 76°; C2 on C3 axial; C4 on C3 equatorial; N8 on C7 equatorial; N13 on C12 equatorial; hydrogen bond O6-H···N8 1.84 Å; hydrogen bond N8-H···N1 2.09 Å | 14.3 |
| 5 | H14-N1-C2-C3 -163°; N1-C2-C3-C4 60°; C2-C3-C4-C5 49°; C3-C4-C5-O6 175°; C4-C5-O6-H22 -57°; C2 on C3 equatorial; C4 on C3 axial; N8 on C7 axial; N13 on C12 axial; hydrogen bond N8-H···N13 2.24 Å | 15.1 |

**NC[C@@]1(CCO)CC[C@@H](C(F)F)C1**

| conformer | shape | ΔE (kJ/mol) |
| --- | --- | --- |
| 1 | H14-N1-C2-C3 -177°; N1-C2-C3-C4 74°; C2-C3-C4-C5 -68°; C3-C4-C5-O6 75°; C4-C5-O6-H22 -63°; hydrogen bond O6-H···N1 1.85 Å | 0.0 |
| 2 | H14-N1-C2-C3 -156°; N1-C2-C3-C4 81°; C2-C3-C4-C5 -47°; C3-C4-C5-O6 -53°; C4-C5-O6-H22 77°; hydrogen bond O6-H···N1 1.99 Å | 0.7 |
| 3 | H14-N1-C2-C3 178°; N1-C2-C3-C4 53°; C2-C3-C4-C5 46°; C3-C4-C5-O6 -83°; C4-C5-O6-H22 22°; hydrogen bond O6-H···N1 1.92 Å | 2.8 |
| 4 | H14-N1-C2-C3 -69°; N1-C2-C3-C4 -65°; C2-C3-C4-C5 69°; C3-C4-C5-O6 -81°; C4-C5-O6-H22 62°; hydrogen bond O6-H···N1 1.85 Å | 3.9 |

**NC[C@@]1(CCO)CCCSC1**

| conformer | shape | ΔE (kJ/mol) |
| --- | --- | --- |
| 1 | H12-N1-C2-C3 -62°; N1-C2-C3-C4 -54°; C2-C3-C4-C5 -44°; C3-C4-C5-O6 83°; C4-C5-O6-H20 -23°; C2 on C3 equatorial; C4 on C3 axial; hydrogen bond O6-H···N1 1.92 Å | 0.0 |
| 2 | H12-N1-C2-C3 163°; N1-C2-C3-C4 54°; C2-C3-C4-C5 58°; C3-C4-C5-O6 73°; C4-C5-O6-H20 174°; C2 on C3 equatorial; C4 on C3 axial | 12.0 |
| 3 | H12-N1-C2-C3 -59°; N1-C2-C3-C4 -55°; C2-C3-C4-C5 -56°; C3-C4-C5-O6 179°; C4-C5-O6-H20 61°; C2 on C3 equatorial; C4 on C3 axial | 12.1 |
| 4 | H12-N1-C2-C3 -160°; N1-C2-C3-C4 -176°; C2-C3-C4-C5 -69°; C3-C4-C5-O6 174°; C4-C5-O6-H20 174°; C2 on C3 equatorial; C4 on C3 axial | 15.0 |
| 5 | H12-N1-C2-C3 59°; N1-C2-C3-C4 -174°; C2-C3-C4-C5 -42°; C3-C4-C5-O6 -60°; C4-C5-O6-H20 -173°; C2 on C3 equatorial; C4 on C3 axial | 17.8 |

**NC[C@@]1(CCO)CSCN1CCO**

| conformer | shape | ΔE (kJ/mol) |
| --- | --- | --- |
| 1 | H14-N1-C2-C3 165°; N1-C2-C3-C4 75°; C2-C3-C4-C5 -59°; C3-C4-C5-O6 77°; C4-C5-O6-H22 -74°; hydrogen bond O6-H···N1 1.86 Å | 0.0 |
| 2 | H14-N1-C2-C3 87°; N1-C2-C3-C4 -50°; C2-C3-C4-C5 -63°; C3-C4-C5-O6 -178°; C4-C5-O6-H22 -59°; hydrogen bond O13-H···N10 2.26 Å | 2.6 |
| 3 | H14-N1-C2-C3 -69°; N1-C2-C3-C4 90°; C2-C3-C4-C5 -54°; C3-C4-C5-O6 -57°; C4-C5-O6-H22 38°; hydrogen bond O6-H···N10 2.12 Å | 7.2 |
| 4 | H14-N1-C2-C3 177°; N1-C2-C3-C4 178°; C2-C3-C4-C5 -166°; C3-C4-C5-O6 -172°; C4-C5-O6-H22 66°; hydrogen bond O13-H···N10 2.22 Å | 11.8 |
| 5 | H14-N1-C2-C3 44°; N1-C2-C3-C4 65°; C2-C3-C4-C5 50°; C3-C4-C5-O6 -84°; C4-C5-O6-H22 179° | 12.8 |

**NC[C@@]1(CCl)CCCC[C@@H]1C(N)=O**

| conformer | shape | ΔE (kJ/mol) |
| --- | --- | --- |
| 1 | H14-N1-C2-C3 176°; N1-C2-C3-C4 166°; C2-C3-C4-Cl5 62°; C9-C10-C11-N12 142°; C10-C11-N12-H29 172°; C2 on C3 equatorial; C4 on C3 axial; C11 on C10 equatorial; hydrogen bond N12-H···N1 2.20 Å | 0.0 |
| 2 | H14-N1-C2-C3 -89°; N1-C2-C3-C4 168°; C2-C3-C4-Cl5 62°; C9-C10-C11-N12 -28°; C10-C11-N12-H29 175°; C2 on C3 equatorial; C4 on C3 axial; C11 on C10 equatorial; hydrogen bond N1-H···O13 2.29 Å | 8.8 |
| 3 | H14-N1-C2-C3 -150°; N1-C2-C3-C4 47°; C2-C3-C4-Cl5 65°; C9-C10-C11-N12 -42°; C10-C11-N12-H29 -1°; C2 on C3 equatorial; C4 on C3 axial; C11 on C10 equatorial; hydrogen bond N1-H···O13 2.17 Å | 13.5 |
| 4 | H14-N1-C2-C3 52°; N1-C2-C3-C4 168°; C2-C3-C4-Cl5 179°; C9-C10-C11-N12 -37°; C10-C11-N12-H29 -175°; C2 on C3 equatorial; C4 on C3 axial; C11 on C10 equatorial | 21.9 |

**NC[C@@]1(CF)C[C@@H](NN)CC[C@@H]2NCC[C@]2(Cl)[C@@H]1F**

| conformer | shape | ΔE (kJ/mol) |
| --- | --- | --- |
| 1 | H20-N1-C2-C3 -141°; N1-C2-C3-C4 63°; C2-C3-C4-F5 53°; C6-C7-N8-N9 -68°; C7-N8-N9-H30 -160° | 0.0 |
| 2 | H20-N1-C2-C3 -71°; N1-C2-C3-C4 70°; C2-C3-C4-F5 -66°; C6-C7-N8-N9 -71°; C7-N8-N9-H30 -84° | 3.3 |
| 3 | H20-N1-C2-C3 65°; N1-C2-C3-C4 60°; C2-C3-C4-F5 45°; C6-C7-N8-N9 65°; C7-N8-N9-H30 -153° | 9.4 |
| 4 | H20-N1-C2-C3 -140°; N1-C2-C3-C4 62°; C2-C3-C4-F5 49°; C6-C7-N8-N9 -71°; C7-N8-N9-H30 -86° | 10.4 |
| 5 | H20-N1-C2-C3 -154°; N1-C2-C3-C4 -46°; C2-C3-C4-F5 -54°; C6-C7-N8-N9 -74°; C7-N8-N9-H30 87° | 11.1 |